Computed bond dissociation enthalpies (gas phase, 298.15 K, ±0.5 kcal/mol)

**O=[N+]([O-])N1C=CNC=C1**

| bond | radicals formed | bond dissociation enthalpy (kcal/mol) |
| --- | --- | --- |
| C-H | O=[N+]([O-])N1[C]=CNC=C1 + [H] | 108.4 |
| C-H | O=[N+]([O-])N1C=[C]NC=C1 + [H] | 107.5 |
| N-H | O=[N+]([O-])N1C=C[N]C=C1 + [H] | 68.2 |
| N-N | O=[N+][O-] + C1=CNC=C[N]1 | 14.1 |

**CC(=O)c1cc2ccc(S)cc2o1**

| bond | radicals formed | bond dissociation enthalpy (kcal/mol) |
| --- | --- | --- |
| C-C | [CH3] + O=[C]c1cc2ccc(S)cc2o1 | 87.1 |
| C-C | C[C]=O + Sc1ccc2c[c]oc2c1 | 106.1 |
| C-S | CC(=O)c1cc2cc[c]cc2o1 + [SH] | 87.7 |
| C-H | [CH2]C(=O)c1cc2ccc(S)cc2o1 + [H] | 96.0 |
| C-H | CC(=O)c1[c]c2ccc(S)cc2o1 + [H] | 121.1 |
| C-H | CC(=O)c1cc2[c]cc(S)cc2o1 + [H] | 113.7 |
| C-H | CC(=O)c1cc2c[c]c(S)cc2o1 + [H] | 113.4 |
| S-H | CC(=O)c1cc2ccc([S])cc2o1 + [H] | 79.3 |
| C-H | CC(=O)c1cc2ccc(S)[c]c2o1 + [H] | 115.3 |

**NC(=O)c1ccnc(Cl)n1**

| bond | radicals formed | bond dissociation enthalpy (kcal/mol) |
| --- | --- | --- |
| C-N | [NH2] + O=[C]c1ccnc(Cl)n1 | 106.8 |
| C-C | N[C]=O + Clc1n[c]ccn1 | 99.1 |
| C-Cl | NC(=O)c1ccn[c]n1 + [Cl] | 93.6 |
| N-H | [NH]C(=O)c1ccnc(Cl)n1 + [H] | 117.5 |
| C-H | NC(=O)c1[c]cnc(Cl)n1 + [H] | 117.9 |
| C-H | NC(=O)c1c[c]nc(Cl)n1 + [H] | 108.3 |

**C#CC(NC(=O)c1ccccc1)S(C)(=O)=O**

| bond | radicals formed | bond dissociation enthalpy (kcal/mol) |
| --- | --- | --- |
| C-C | [C]#C + CS(=O)(=O)[CH]NC(=O)c1ccccc1 | 112.6 |
| C-N | C#C[CH]S(C)(=O)=O + [NH]C(=O)c1ccccc1 | 84.0 |
| C-N | C#CC([NH])S(C)(=O)=O + O=[C]c1ccccc1 | 96.5 |
| C-C | C#CC(N[C]=O)S(C)(=O)=O + [c]1ccccc1 | 103.5 |
| C-S | C#C[CH]NC(=O)c1ccccc1 + C[S](=O)=O | 51.8 |
| C-S | C#CC(NC(=O)c1ccccc1)[S](=O)=O + [CH3] | 70.7 |
| C-H | [C]#CC(NC(=O)c1ccccc1)S(C)(=O)=O + [H] | 134.2 |
| C-H | C#C[C](NC(=O)c1ccccc1)S(C)(=O)=O + [H] | 88.1 |
| N-H | C#CC([N]C(=O)c1ccccc1)S(C)(=O)=O + [H] | 107.6 |
| C-H | C#CC(NC(=O)c1[c]cccc1)S(C)(=O)=O + [H] | 112.6 |
| C-H | C#CC(NC(=O)c1c[c]ccc1)S(C)(=O)=O + [H] | 113.1 |
| C-H | C#CC(NC(=O)c1cc[c]cc1)S(C)(=O)=O + [H] | 113.1 |
| C-H | C#CC(NC(=O)c1ccccc1)S([CH2])(=O)=O + [H] | 104.3 |

**CC(=O)C1CCC(Br)CC1N**

| bond | radicals formed | bond dissociation enthalpy (kcal/mol) |
| --- | --- | --- |
| C-C | [CH3] + NC1CC(Br)CCC1[C]=O | 84.9 |
| C-C | C[C]=O + NC1[CH]CCC(Br)C1 | 84.0 |
| C-Br | CC(=O)C1CC[CH]CC1N + [Br] | 71.6 |
| C-N | CC(=O)C1[CH]CC(Br)CC1 + [NH2] | 88.0 |
| C-H | [CH2]C(=O)C1CCC(Br)CC1N + [H] | 96.0 |
| C-H | CC(=O)[C]1CCC(Br)CC1N + [H] | 91.7 |
| C-H | CC(=O)C1[CH]CC(Br)CC1N + [H] | 99.4 |
| C-H | CC(=O)C1C[CH]C(Br)CC1N + [H] | 97.9 |
| C-H | CC(=O)C1CC[C](Br)CC1N + [H] | 97.5 |
| C-H | CC(=O)C1CCC(Br)[CH]C1N + [H] | 97.7 |
| C-H | CC(=O)C1CCC(Br)C[C]1N + [H] | 92.2 |
| N-H | CC(=O)C1CCC(Br)CC1[NH] + [H] | 101.2 |

**N#CC(N)(Cc1ccc([N+](=O)[O-])cc1)C1CC1**

| bond | radicals formed | bond dissociation enthalpy (kcal/mol) |
| --- | --- | --- |
| C-C | [C]#N + N[C](Cc1ccc([N+](=O)[O-])cc1)C1CC1 | 111.3 |
| C-N | N#C[C](Cc1ccc([N+](=O)[O-])cc1)C1CC1 + [NH2] | 77.1 |
| C-C | N#C[C](N)C1CC1 + [CH2]c1ccc([N+](=O)[O-])cc1 | 62.1 |
| C-C | [CH2]C(N)(C#N)C1CC1 + O=[N+]([O-])c1cc[c]cc1 | 106.4 |
| C-C | N#C[C](N)Cc1ccc([N+](=O)[O-])cc1 + [CH]1CC1 | 85.1 |
| N-H | N#CC([NH])(Cc1ccc([N+](=O)[O-])cc1)C1CC1 + [H] | 104.2 |
| C-H | N#CC(N)([CH]c1ccc([N+](=O)[O-])cc1)C1CC1 + [H] | 92.6 |
| C-H | N#CC(N)(Cc1[c]cc([N+](=O)[O-])cc1)C1CC1 + [H] | 113.9 |
| C-H | N#CC(N)(Cc1c[c]c([N+](=O)[O-])cc1)C1CC1 + [H] | 115.7 |
| C-H | N#CC(N)(Cc1ccc([N+](=O)[O-])cc1)[C]1CC1 + [H] | 108.3 |
| C-H | N#CC(N)(Cc1ccc([N+](=O)[O-])cc1)C1[CH]C1 + [H] | 109.4 |
| C-N | N#CC(N)(Cc1cc[c]cc1)C1CC1 + O=[N+][O-] | 73.6 |